# Geometry of CC(=O)Oc1cccc(C(=O)CN(C)C)c1, C12H15NO3, computed (isolated molecules, Å, at the energy minimum)

31
CC(=O)Oc1cccc(C(=O)CN(C)C)c1
C 0.8708 -0.1954 1.1683
H 0.5536 -0.5914 -2.6525
H 1.7831 -0.7737 1.1782
H -0.5197 2.5382 2.6088
H -3.4159 -1.8484 -2.6058
C -2.5433 -1.6846 -3.2368
C -1.4902 1.2735 1.1608
H 3.8390 3.6167 3.7040
H -0.5236 -0.2186 -3.9984
H -2.3235 -2.6203 -3.7732
H -2.0180 -2.4503 -0.8416
H -2.7859 -0.9174 -3.9697
O 1.9675 3.3189 1.9710
H 0.0839 -1.8760 -3.7824
C 3.4675 2.5988 3.7125
O 0.9910 -2.4984 -0.3644
C -0.0125 -1.8217 -0.4707
C -1.3720 0.1535 0.3438
H -0.7840 -3.1972 -1.8767
C -0.4392 1.6662 1.9781
H -2.1806 -0.1277 -0.3125
H 4.2632 1.9098 3.4365
C -0.1913 -0.5877 0.3498
C -0.2660 -0.9739 -3.2587
N -1.4256 -1.2412 -2.4227
C -1.1151 -2.2511 -1.4253
C 0.7347 0.9224 1.9654
H -2.4044 1.8492 1.1569
C 2.3422 2.4733 2.7325
H 3.1237 2.3256 4.7071
O 1.7909 1.2288 2.8177

Rotational constants (GHz): 1.223, 0.239, 0.225